Calculated enthalpies of isomers (gas phase, 298.15 K):

C9H9F3O (±0.2 kcal/mol):

| isomer | enthalpy above the lowest of these (kcal/mol) |
| --- | --- |
| C=C[C@@H]1C=C[C@H](OC(F)(F)F)C=C1 | 0.1 |
| C=C[C@@H]1C=C[C@@H](OC(F)(F)F)C=C1 | 0.0 |

C7H7F2NO (±0.5 kcal/mol):

| isomer | enthalpy above the lowest of these (kcal/mol) |
| --- | --- |
| CC#C[C@](O)(C#N)CC(F)F | 47.8 |
| C=CO[C@H](/C=C/C#N)C(F)F | 40.5 |
| N#CC[C@H](C=O)/C=C/C(F)F | 25.0 |
| COc1ccnc(C(F)F)c1 | 8.6 |
| CC(=O)c1cccn1C(F)F | 0.0 |

C11H23N3 (±0.2 kcal/mol):

| isomer | enthalpy above the lowest of these (kcal/mol) |
| --- | --- |
| CN1CCCN(/C=C\C(C)(C)CN)C1 | 4.7 |
| CN1CCCN(/C=C/C(C)(C)CN)C1 | 0.0 |